# Geometry (computed, gas phase, Å, at the energy minimum)

16
C5H6N2O3
H -0.7809 -0.0728 2.5626
O 1.2841 0.6473 -1.7124
C -0.0240 -0.7786 -0.3148
N -0.9497 0.5076 -2.1156
H 1.4040 -1.3549 1.3069
C 1.5118 0.7713 1.1095
H -0.8940 1.1898 -2.8501
H 2.4920 0.7936 0.6169
O 1.0755 1.7173 1.7184
N -0.5425 -0.5229 1.6926
C -1.2824 -0.5802 0.5453
C 0.1808 0.2109 -1.4417
O -2.4550 -0.4650 0.3003
H -1.8456 0.2592 -1.7264
H 0.0743 -1.7903 -0.7031
C 0.7516 -0.5323 1.0117

Structure: NC(=O)[C@@H]1C(=O)N[C@@H]1C=O

47
C13H26N4O4
C -0.0128 -1.8787 -0.7629
H -0.6239 -3.1337 -2.8971
O -0.9618 -3.6624 -2.1698
N 3.3523 -1.0304 -0.6659
H -3.8579 2.3535 -0.4332
C 2.1824 1.4325 2.2296
H 0.7871 -3.8453 -1.0736
H -1.8392 -1.3218 0.2572
C -2.9436 2.1134 -0.9681
C 0.8029 -1.6873 0.5174
C -0.1988 -3.3715 -1.0147
H 1.7918 2.3928 0.3137
H -0.8391 2.2668 2.9822
C 1.4227 -0.2954 0.6468
H -3.0486 0.1379 -2.6360
H -1.1429 -0.2280 1.5491
H 0.5488 -1.4744 -1.6143
H 3.2233 -0.4805 1.8977
C -1.3413 0.3151 -1.0632
C -1.3631 -1.1747 -0.7129
N -1.1579 0.4302 -2.5101
O -2.2898 -0.0848 -3.1970
H 0.1729 -1.8727 1.3907
H -0.7367 -3.8280 -0.1814
H -3.1135 2.2685 -2.0384
H -2.0269 -1.6398 -1.4399
C 2.2072 -0.0911 1.9593
H 1.8146 1.6236 3.2360
N -0.5457 0.5347 1.8222
H 1.5929 -2.4425 0.5574
C -1.3910 1.6266 2.2960
H 3.1770 1.8695 2.1575
H -1.1221 1.4212 -2.7393
H 0.3956 1.3394 -1.2159
N -0.3232 1.1757 -0.5185
H -1.7994 2.2427 1.4921
H 1.6914 -0.6258 2.7537
C 1.2389 2.0322 1.1765
H 3.5346 -1.7021 0.0537
O -2.6539 0.7550 -0.6738
C 0.3647 0.8554 0.7341
O 2.3150 0.8270 -1.3500
H -2.1361 2.7656 -0.6395
C 2.3827 -0.0846 -0.5403
H -2.2215 1.1936 2.8495
H 0.6408 2.8573 1.5530
H 4.0512 -0.8744 -1.3697

Structure: CN[C@@]12CCC[C@@]1(C(N)=O)C[C@@H](CO)C[C@@](NO)(OC)N2

47
C13H26N4O4
H 0.8659 -0.5968 -2.3783
C -1.7775 1.5702 1.7350
C -0.6046 -1.7521 0.0110
C -2.3304 0.9584 -0.5938
C -1.3018 -3.0997 0.0496
O -2.4635 2.0858 -1.0614
H -2.2105 0.9498 2.5194
H 2.3390 1.7093 -1.3135
H 1.2920 -2.7779 -0.1909
N 2.8609 -1.0051 1.2218
H -2.2992 -1.0807 1.1786
H -3.7559 0.1619 -1.7528
H 1.6103 -2.2103 -2.1404
H 2.4992 -0.9408 -2.9846
H -3.0068 -1.0189 -0.7319
H 1.3844 3.1972 -1.4478
C -1.3186 0.6960 0.5263
H 0.8882 -2.2683 1.4423
H -0.5539 1.8404 -1.6659
H 4.0235 -0.0312 0.0551
C -0.5476 2.3515 2.1913
H 1.5151 2.0903 -2.8197
N 1.1739 0.4733 0.7554
C 1.4357 2.1420 -1.7345
C 1.7613 -0.7500 0.2839
H 3.2733 -1.8908 0.9373
H -0.6724 -1.3772 -1.0128
O 2.4143 -0.6573 -1.0017
N 0.2702 1.3676 -1.3149
N -3.1101 -0.0583 -1.0157
H -0.7705 -3.8161 -0.5825
H -3.1346 -3.7291 -0.2670
C 0.1183 1.2687 0.1348
O 3.8865 -0.0357 1.0147
H -1.3112 -3.4812 1.0758
C 0.1578 2.6224 0.8741
C 1.7915 -1.1340 -2.1817
H -2.5377 2.2747 1.4009
H -0.4191 3.3384 0.2858
H -0.7471 -0.7992 1.9281
H 1.9242 1.0644 1.0815
C 0.8532 -1.9663 0.3929
O -2.6353 -2.9277 -0.4275
C -1.2746 -0.7636 0.9738
H 1.1748 3.0014 0.9821
H -0.8156 3.2599 2.7291
H 0.0850 1.7444 2.8385

Structure: CN[C@@]12CCC[C@]1(C(N)=O)C[C@H](CO)C[C@@](NO)(OC)N2